# Bonds broken and formed (computed, gas phase, 298.15 K, bond dissociation enthalpies in kJ/mol, machine-learned potential, ±2 kJ/mol)

OCC1COOO1 + OO → O + OC(O)C1COOO1; broken H-C in OCC1COOO1 396.3, O-O in OO 209.5; formed H-O in O 496.4, C-O in OC(O)C1COOO1 401.8; ΔH 605.8 - 898.2 = -292.4 kJ/mol

CC(=O)OC1CS1 + [H][H] → C1CS1 + CC(=O)O; broken C-O in CC(=O)OC1CS1 373.8, H-H in [H][H] 435.4; formed C-H in C1CS1 424.6, O-H in CC(=O)O 457.3; ΔH 809.2 - 881.9 = -72.7 kJ/mol

COC(=O)C1CS1 + OO → COO + O=C(O)C1CS1; broken O-C in COC(=O)C1CS1 419.7, O-O in OO 209.5; formed O-O in COO 184.3, C-O in O=C(O)C1CS1 455.8; ΔH 629.2 - 640.1 = -10.9 kJ/mol